Computed heats of reaction (gas phase, 298.15 K, ±0.03 eV):

reaction: type | ΔH (eV) | ΔG (eV) | log10 K
CCC1CC(C2CC2)OC1=O + chlorine, ClCl -> CCC1(Cl)CC(C2CC2)OC1=O + hydrogen chloride, Cl: chlorination of a saturated carbon | -1.278 | -1.234 | 20.9
CCC1CC(C2CC2)OC1=O + hydrogen, [H][H] -> CCC1CC(C(C)C)OC1=O: opening of the three-membered ring with hydrogen | -1.656 | -1.301 | 22.0
CCC1CC(C2CC2)OC1=O + chlorine, ClCl -> CCC1C(=O)OC(C2CC2)C1Cl + hydrogen chloride, Cl: chlorination of a saturated carbon | -1.261 | -1.221 | 20.6
CCC1CC(C2CC2)OC1=O + hydrogen, [H][H] -> CCCC1CC(CC)C(=O)O1: opening of the three-membered ring with hydrogen | -1.581 | -1.243 | 21.0
CCC1CC(C2CC2)OC1=O + methane, C -> ethane, CC + CC1CC(C2CC2)OC1=O: exchange of groups with methane | 0.121 | 0.085 | -1.4
C#Cc1nc2ccc(C(=O)O)cc2[nH]1 + hydrogen, [H][H] -> C=Cc1nc2ccc(C(=O)O)cc2[nH]1: hydrogenation of the C#C bond to C=C | -1.960 | -1.580 | 26.7
C#Cc1nc2ccc(C(=O)O)cc2[nH]1 + methanol, CO -> C#Cc1nc2ccc(C(=O)OC)cc2[nH]1 + water, O: esterification with methanol | -0.214 | -0.157 | 2.7
C#Cc1nc2ccc(C(=O)O)cc2[nH]1 -> C#Cc1nc2ccccc2[nH]1 + carbon dioxide, O=C=O: loss of carbon dioxide | -0.147 | -0.612 | 10.3
C#Cc1nc2ccc(C(=O)O)cc2[nH]1 + chlorine, ClCl -> C#Cc1nc2ccc(C(=O)O)c(Cl)c2[nH]1 + hydrogen chloride, Cl: chlorination of the aromatic ring | -1.065 | -1.037 | 17.5
C#Cc1nc2ccc(C(=O)O)cc2[nH]1 + nitric acid, O[N+](=O)[O-] -> C#Cc1nc2c([N+](=O)[O-])cc(C(=O)O)cc2[nH]1 + water, O: nitration of the aromatic ring with nitric acid | -1.042 | -0.985 | 16.7
C#Cc1nc2ccc(C(=O)O)cc2[nH]1 + nitric acid, O[N+](=O)[O-] -> C#Cc1nc2cc([N+](=O)[O-])c(C(=O)O)cc2[nH]1 + water, O: nitration of the aromatic ring with nitric acid | -0.965 | -0.899 | 15.2
C#Cc1nc2ccc(C(=O)O)cc2[nH]1 + chlorine, ClCl -> C#Cc1nc2c(Cl)cc(C(=O)O)cc2[nH]1 + hydrogen chloride, Cl: chlorination of the aromatic ring | -1.191 | -1.169 | 19.8
C#Cc1nc2ccc(C(=O)O)cc2[nH]1 + methane, C -> C#Cc1nc2ccc(C)cc2[nH]1 + formic acid, O=CO: exchange of groups with methane | 0.464 | 0.346 | -5.8